Conformers, calculated (gas phase, atoms numbered as in the SMILES, hydrogens last, ±0.4 kJ/mol):

FC[C@H]1N[C@H]1Cl

conformer	shape	relative energy (kJ/mol)
1	F1-C2-C3-N4 -162°	0.00
2	F1-C2-C3-N4 -163°	4.87
3	F1-C2-C3-N4 -26°	18.11

FC[C@H]1N[C@@H]1Cl

conformer	shape	relative energy (kJ/mol)
1	F1-C2-C3-N4 -155°	0.00
2	F1-C2-C3-N4 74°	5.66
3	F1-C2-C3-N4 -159°	7.95

FC[C@H]1N[C@H]1OC(F)(F)F

conformer	shape	relative energy (kJ/mol)
1	F1-C2-C3-N4 73°; N4-C5-O6-C7 166°; C5-O6-C7-F8 60°	0.00
2	F1-C2-C3-N4 -6°; N4-C5-O6-C7 -84°; C5-O6-C7-F8 -178°	3.04
3	F1-C2-C3-N4 -18°; N4-C5-O6-C7 169°; C5-O6-C7-F8 62°	5.38